Reaction enthalpies from bond strengths (computed, isolated molecules, 298.15 K, bond dissociation enthalpies in kJ/mol, ±2 kJ/mol):

CC(Br)=CC#N + hydrogen peroxide (OO) → CC(Br)=CO + N#CO; broken C-C in CC(Br)=CC#N 546.5, O-O in hydrogen peroxide (OO) 209.5; formed C-O in CC(Br)=CO 458.2, C-O in N#CO 491.9; ΔH 756.0 - 950.1 = -194.1 kJ/mol

CC(Br)=CCN + ammonia (N) → NCC=C(Br)CN + hydrogen ([H][H]); broken C-H in CC(Br)=CCN 371.4, N-H in ammonia (N) 448.6; formed C-N in NCC=C(Br)CN 305.8, H-H in hydrogen ([H][H]) 435.4; ΔH 820.0 - 741.2 = 78.8 kJ/mol

CC(C#N)=CC(F)(F)F + hydrogen ([H][H]) → fluoroform (FC(F)F) + C=C(C)C#N; broken C-C in CC(C#N)=CC(F)(F)F 449.1, H-H in hydrogen ([H][H]) 435.4; formed C-H in fluoroform (FC(F)F) 446.1, C-H in C=C(C)C#N 474.8; ΔH 884.5 - 920.9 = -36.4 kJ/mol

CC(N)=CC(C)(C)C + hydrogen chloride (Cl) → chloromethane (CCl) + CC(N)=CC(C)C; broken C-C in CC(N)=CC(C)(C)C 300.2, Cl-H in hydrogen chloride (Cl) 431.1; formed C-Cl in chloromethane (CCl) 349.7, C-H in CC(N)=CC(C)C 349.9; ΔH 731.3 - 699.6 = 31.7 kJ/mol

CC(O)=CC(C)C + bromine (BrBr) → CC(O)=CC(C)Br + bromomethane (CBr); broken C-C in CC(O)=CC(C)C 313.4, Br-Br in bromine (BrBr) 192.5; formed C-Br in CC(O)=CC(C)Br 249.4, C-Br in bromomethane (CBr) 293.5; ΔH 505.9 - 542.9 = -37.0 kJ/mol